## Computed tautomeric equilibria (gas phase, 298.15 K, from a machine-learned potential, ±1.4 kJ/mol)

tautomer A	tautomer B	ΔH (A to B) (kJ/mol)	ΔG (A to B) (kJ/mol)
C=C(C)CC(=N)O	C=C(C)CC(N)=O	-47.9	-49.7
C=C(C)CC(=N)O	C=C(C)C=C(N)O	34.5	35.4